Calculated conformers (isolated molecules, atoms numbered as in the SMILES, hydrogens last, ±0.1 kcal/mol):

CC(=O)Oc1cccc(N(C)C)c1S(C)(=O)=O:

conformer: shape, ΔE (kcal/mol)
1: C1-C2-O4-C5 174°; C2-O4-C5-C6 110°; C8-C9-N10-C11 -42°; C9-C13-S14-C15 -68°, 0.00
2: C1-C2-O4-C5 -173°; C2-O4-C5-C6 -116°; C8-C9-N10-C11 -32°; C9-C13-S14-C15 -57°, 1.55
3: C1-C2-O4-C5 170°; C2-O4-C5-C6 95°; C8-C9-N10-C11 -127°; C9-C13-S14-C15 116°, 2.07

CC(=O)Oc1cccc(O)c1-c1ccccc1:

1: C1-C2-O4-C5 -176°; C2-O4-C5-C6 -102°; C8-C9-O10-H24 180°; C9-C11-C12-C13 -90°, 0.00
2: C1-C2-O4-C5 -172°; C2-O4-C5-C6 -109°; C8-C9-O10-H24 -1°; C9-C11-C12-C13 58°, 2.17
3: C1-C2-O4-C5 172°; C2-O4-C5-C6 100°; C8-C9-O10-H24 0°; C9-C11-C12-C13 89°, 2.71
4: C1-C2-O4-C5 -6°; C2-O4-C5-C6 101°; C8-C9-O10-H24 175°; C9-C11-C12-C13 125°, 3.42

CC(=O)Oc1cccc(S(C)(=O)=O)c1[N+](=O)[O-]:

1: C1-C2-O4-C5 -170°; C2-O4-C5-C6 -78°; C8-C9-S10-C11 -100°; C9-C14-N15-O16 -64°, 0.00
2: C1-C2-O4-C5 173°; C2-O4-C5-C6 121°; C8-C9-S10-C11 -101°; C9-C14-N15-O16 128°, 0.53
3: C1-C2-O4-C5 -178°; C2-O4-C5-C6 -59°; C8-C9-S10-C11 100°; C9-C14-N15-O16 73°, 0.76
4: C1-C2-O4-C5 -1°; C2-O4-C5-C6 -88°; C8-C9-S10-C11 -101°; C9-C14-N15-O16 -65°, 4.45

CC(=O)c1cccc(-c2ccccc2)c1N:

1: C1-C2-C4-C5 2°; C7-C8-C9-C10 -121°; C8-C15-N16-H28 171°; hydrogen bond N16-H···O3 1.86 Å, 0.00
2: C1-C2-C4-C5 -151°; C7-C8-C9-C10 -54°; C8-C15-N16-H28 -149°, 6.90

CC(=O)c1cccc(C(=O)O)c1CO:

1: C1-C2-C4-C5 -30°; C7-C8-C9-O10 35°; C8-C9-O11-H21 -3°; C8-C12-C13-O14 -86°; C12-C13-O14-H24 -70°; hydrogen bond O11-H···O14 1.86 Å; hydrogen bond O14-H···O3 2.17 Å, 0.00
2: C1-C2-C4-C5 119°; C7-C8-C9-O10 -156°; C8-C9-O11-H21 -177°; C8-C12-C13-O14 -83°; C12-C13-O14-H24 74°; hydrogen bond O14-H···O10 2.01 Å, 0.28
3: C1-C2-C4-C5 -135°; C7-C8-C9-O10 155°; C8-C9-O11-H21 177°; C8-C12-C13-O14 83°; C12-C13-O14-H24 -74°; hydrogen bond O14-H···O10 2.00 Å, 0.52
4: C1-C2-C4-C5 61°; C7-C8-C9-O10 -153°; C8-C9-O11-H21 -177°; C8-C12-C13-O14 -80°; C12-C13-O14-H24 75°; hydrogen bond O14-H···O10 2.02 Å, 1.47
5: C1-C2-C4-C5 -31°; C7-C8-C9-O10 142°; C8-C9-O11-H21 178°; C8-C12-C13-O14 -97°; C12-C13-O14-H24 -73°; hydrogen bond O14-H···O3 1.98 Å, 1.59

CC(=O)c1cccc(C(C)C)c1O:

1: C1-C2-C4-C5 0°; C7-C8-C9-C10 101°; C8-C12-O13-H27 -179°; hydrogen bond O13-H···O3 1.67 Å, 0.00
2: C1-C2-C4-C5 0°; C7-C8-C9-C10 61°; C8-C12-O13-H27 -180°; hydrogen bond O13-H···O3 1.67 Å, 0.64
3: C1-C2-C4-C5 0°; C7-C8-C9-C10 -117°; C8-C12-O13-H27 180°; hydrogen bond O13-H···O3 1.66 Å, 0.76